Computed positions (Å), relaxed molecules. Atoms in no particular order

atom x y z
C1 0.161 2.722 1.811
H2 -0.302 -2.053 -3.283
N3 -1.015 2.335 2.316
S4 2.232 -2.098 -1.656
N5 1.349 -0.155 -0.120
H6 -0.431 -3.254 -2.001
H7 -2.349 0.779 2.434
C8 0.524 0.647 0.668
H9 2.339 0.023 -0.085
H10 0.484 3.723 2.069
N11 -0.271 -1.289 -1.322
H12 1.888 2.316 0.602
H13 -1.814 -2.193 -2.349
C14 -0.730 -2.253 -2.301
C15 -0.688 0.217 1.210
C16 0.954 1.935 0.993
H17 -1.049 -0.788 1.059
C18 -1.407 1.099 2.009
C19 1.028 -1.155 -1.010
H20 -0.903 -0.557 -1.047

Bonds of each atom but hydrogen, with their lengths:
C1: N3 1.337, H10 1.083, C16 1.385
N3: C1 1.337, C18 1.333
S4: C19 1.660
N5: C8 1.395, H9 1.006, C19 1.377
C8: N5 1.395, C15 1.396, C16 1.396
N11: C14 1.449, C19 1.343, H20 1.005
C14: H2 1.090, H6 1.087, N11 1.449, H13 1.087
C15: C8 1.396, H17 1.078, C18 1.390
C16: C1 1.385, C8 1.396, H12 1.082
C18: N3 1.333, H7 1.082, C15 1.390
C19: S4 1.660, N5 1.377, N11 1.343

Double bond: S4=C19
Aromatic bonds: C1:N3, C1:C16, N3:C18, C8:C15, C8:C16, C15:C18

SMILES: CNC(=S)Nc1ccncc1

Atoms in the order of the SMILES: C14, N11, C19, S4, N5, C8, C16, C1, N3, C18, C15

atom x y z
O1 -0.948 0.099 0.360
H2 3.819 -0.169 -0.674
C3 -1.062 -0.867 -0.570
C4 -0.903 1.815 2.494
F5 -1.413 -0.947 -3.524
F6 -3.515 -1.458 -3.223
H7 -1.741 1.850 1.816
C8 1.436 0.377 0.294
O9 2.559 0.081 0.956
H10 3.789 1.464 0.013
H11 -0.909 2.477 3.346
C12 3.764 0.403 0.248
H13 -3.164 -0.992 -0.772
C14 -2.315 -0.677 -1.379
H15 -2.005 -2.533 -2.488
C16 0.114 0.980 2.301
H17 0.953 0.955 2.983
C18 -2.285 -1.494 -2.644
O19 1.386 0.870 -0.798
H20 4.574 0.136 0.916
C21 0.226 0.025 1.152
H22 -2.447 0.374 -1.627
H23 0.369 -0.994 1.514
O24 -0.285 -1.774 -0.695

Bonds of each atom but hydrogen, with their lengths:
O1: C3 1.346, C21 1.418
C3: O1 1.346, C14 1.504, O24 1.201
C4: H7 1.078, H11 1.079, C16 1.330
F5: C18 1.354
F6: C18 1.360
C8: O9 1.337, O19 1.199, C21 1.525
O9: C8 1.337, C12 1.434
C12: H2 1.086, O9 1.434, H10 1.087, H20 1.083
C14: C3 1.504, H13 1.090, C18 1.506, H22 1.088
C16: C4 1.330, H17 1.082, C21 1.498
C18: F5 1.354, F6 1.360, C14 1.506, H15 1.087
O19: C8 1.199
C21: O1 1.418, C8 1.525, C16 1.498, H23 1.091
O24: C3 1.201

Double bonds: C3=O24, C4=C16, C8=O19

SMILES: C=C[C@@H](OC(=O)CC(F)F)C(=O)OC

Atoms in the order of the SMILES: C4, C16, C21, O1, C3, O24, C14, C18, F5, F6, C8, O19, O9, C12

atom x y z
C1 1.231 2.038 -1.217
C2 -1.543 -1.145 2.561
H3 1.243 -1.804 -1.665
C4 -3.543 -0.357 0.987
O5 0.438 0.216 2.611
C6 0.156 -1.088 0.625
C7 -2.665 -0.735 1.720
H8 -4.334 -0.039 0.354
C9 -0.261 -0.556 2.003
O10 0.036 -2.283 0.445
Cl11 2.398 2.481 -3.605
C12 0.728 -0.169 -0.384
H13 2.183 -0.337 -3.452
H14 0.323 1.659 0.679
H15 -1.663 -0.793 3.583
C16 1.771 0.082 -2.547
C17 1.754 1.463 -2.367
H18 -1.456 -2.232 2.553
C19 1.252 -0.729 -1.553
H20 1.230 3.112 -1.106
C21 0.720 1.217 -0.222

Bonds of each atom but hydrogen, with their lengths:
C1: C17 1.388, H20 1.080, C21 1.388
C2: C7 1.461, C9 1.517, H15 1.088, H18 1.091
C4: C7 1.205, H8 1.062
O5: C9 1.206
C6: C9 1.535, O10 1.214, C12 1.480
C7: C2 1.461, C4 1.205
C9: C2 1.517, O5 1.206, C6 1.535
O10: C6 1.214
Cl11: C17 1.727
C12: C6 1.480, C19 1.398, C21 1.395
C16: H13 1.079, C17 1.393, C19 1.384
C17: C1 1.388, Cl11 1.727, C16 1.393
C19: H3 1.081, C12 1.398, C16 1.384
C21: C1 1.388, C12 1.395, H14 1.079

Double bonds: O5=C9, C6=O10
Triple bond: C4#C7
Aromatic bonds: C1:C17, C1:C21, C12:C19, C12:C21, C16:C17, C16:C19

SMILES: C#CCC(=O)C(=O)c1ccc(Cl)cc1

Atoms in the order of the SMILES: C4, C7, C2, C9, O5, C6, O10, C12, C19, C16, C17, Cl11, C1, C21

atom x y z
C1 -0.375 1.157 2.945
C2 1.661 -0.232 -1.822
O3 1.986 -1.251 -1.266
C4 0.250 0.254 -1.991
H5 -1.758 -0.351 -1.545
H6 -0.062 -0.919 2.555
H7 -1.746 -0.453 2.890
C8 -0.748 -0.713 -1.375
C9 -0.827 -0.166 2.374
H10 0.163 1.238 -1.529
O11 2.554 0.610 -2.370
H12 0.060 0.390 -3.056
H13 -1.026 2.013 2.713
O14 -1.982 0.857 0.553
C15 -1.186 0.004 0.913
N16 -0.570 -0.844 0.056
H17 3.427 0.230 -2.209
H18 -0.642 -1.698 -1.823
H19 0.195 -1.409 0.381
O20 0.627 1.283 3.603

Bonds of each atom but hydrogen, with their lengths:
C1: C9 1.510, H13 1.100, O20 1.205
C2: O3 1.205, C4 1.502, O11 1.344
O3: C2 1.205
C4: C2 1.502, C8 1.520, H10 1.091, H12 1.090
C8: C4 1.520, H5 1.086, N16 1.448, H18 1.087
C9: C1 1.510, H6 1.089, H7 1.092, C15 1.514
O11: C2 1.344, H17 0.966
O14: C15 1.221
C15: C9 1.514, O14 1.221, N16 1.354
N16: C8 1.448, C15 1.354, H19 1.005
O20: C1 1.205

Double bonds: C1=O20, C2=O3, O14=C15

SMILES: O=CCC(=O)NCCC(=O)O

Atoms in the order of the SMILES: O20, C1, C9, C15, O14, N16, C8, C4, C2, O3, O11